Computed heats of reaction (gas phase, 298.15 K, from a machine-learned potential, ±0.7 kcal/mol)

reaction	type	reaction enthalpy (kcal/mol)
CC(=O)OC1CCCC(Cl)O1 + O → CC(=O)O + OC1CCCC(Cl)O1	hydrolysis of the C(=O)-O bond	-0.1
CC(=O)OC1CCCC(Cl)O1 + C → CC + O=COC1CCCC(Cl)O1	exchange of groups with methane	10.8
CC(=O)OC1CCCC(Cl)O1 + ClCl → CC(=O)OC1OC(Cl)CCC1Cl + Cl	chlorination of a saturated carbon	-29.3
CC(=O)OC1CCCC(Cl)O1 + ClCl → CC(=O)OC1(Cl)CCCC(Cl)O1 + Cl	chlorination of a saturated carbon	-27.0
CC(=O)OC1CCCC(Cl)O1 + O → CC(=O)OC1CCCC(O)O1 + Cl	exchange of chlorine for hydroxyl	0.6
CC(=O)OC1CCCC(Cl)O1 → CC(=O)OC1CCC=CO1 + Cl	loss of hydrogen chloride	13.9